Vibrations of CO[C@@H]1CCC[C@@H](NC(=O)N[C@H]2SCOC[C@H]2F)CC[C@@H]1/C=N\O, C15H26FN3O4S (computed, isolated molecules, harmonic)

Frequencies (harmonic, cm-1): 14, 16, 24, 48, 54, 63, 67, 77, 112, 124, 133, 148, 153, 166, 174, 206, 211, 249, 259, 264, 266, 278, 295, 302, 329, 358, 377, 386, 392, 410, 417, 442, 473, 484, 503, 545, 569, 573, 629, 638, 682, 690, 699, 724, 742, 765, 774, 800, 814, 835, 840, 876, 896, 909, 916, 928, 956, 974, 985, 990, 1011, 1024, 1044, 1060, 1068, 1081, 1113, 1120, 1127, 1140, 1146, 1156, 1172, 1185, 1186, 1191, 1213, 1222, 1230, 1237, 1243, 1260, 1267, 1277, 1294, 1320, 1324, 1329, 1333, 1340, 1348, 1356, 1368, 1373, 1374, 1385, 1388, 1391, 1394, 1407, 1415, 1418, 1422, 1424, 1477, 1481, 1487, 1490, 1492, 1495, 1502, 1512, 1516, 1519, 1523, 1556, 1706, 1751, 2993, 2999, 3002, 3004, 3022, 3036, 3040, 3045, 3051, 3053, 3056, 3059, 3063, 3070, 3082, 3086, 3093, 3098, 3115, 3126, 3138, 3139, 3176, 3593, 3615, 3848
Zero-point energy: 1114 kJ/mol
Entropy at 298.15 K (vibrations below 60 cm^-1 counted as 60): 699.2 J/(mol K)
Rotational constants (GHz): 0.629, 0.070, 0.067